Vibrations, calculated (gas phase, harmonic)

C=C(/C=N\O)CN(C)c1cc(F)nc(C(=C)C(=O)O)n1, C12H13FN4O3

Frequencies (harmonic, cm-1): 21, 31, 34, 37, 59, 68, 101, 125, 131, 153, 180, 189, 239, 249, 296, 309, 320, 339, 356, 382, 391, 415, 434, 444, 483, 555, 570, 586, 598, 626, 664, 689, 703, 730, 734, 778, 814, 821, 828, 831, 850, 882, 915, 917, 931, 936, 986, 992, 1010, 1013, 1021, 1070, 1149, 1158, 1192, 1227, 1272, 1287, 1294, 1315, 1341, 1347, 1376, 1402, 1408, 1442, 1448, 1460, 1466, 1471, 1498, 1516, 1524, 1558, 1620, 1642, 1660, 1667, 1693, 1817, 3024, 3084, 3091, 3136, 3155, 3158, 3171, 3177, 3250, 3256, 3278, 3306, 3842
Zero-point energy: 157.3 kcal/mol
Entropy at 298.15 K (vibrations below 60 cm^-1 counted as 60): 594.2 J/(mol K)
Rotational constants (GHz): 0.420, 0.271, 0.179

COC[P@](C)[C@]12CCCO[C@H]1CCCS2, C11H21O2PS

Frequencies (harmonic, cm-1): 41, 58, 93, 109, 138, 146, 157, 178, 202, 216, 226, 252, 255, 284, 303, 330, 338, 351, 378, 400, 404, 439, 473, 532, 578, 643, 693, 717, 745, 818, 824, 834, 866, 884, 888, 901, 914, 930, 943, 956, 986, 1013, 1036, 1042, 1084, 1102, 1122, 1141, 1159, 1165, 1184, 1188, 1215, 1218, 1238, 1243, 1269, 1295, 1310, 1319, 1322, 1336, 1360, 1370, 1380, 1386, 1393, 1400, 1417, 1468, 1468, 1474, 1479, 1480, 1482, 1488, 1491, 1493, 1498, 1508, 1517, 2956, 2964, 2981, 2994, 2997, 3021, 3032, 3038, 3046, 3050, 3051, 3054, 3084, 3090, 3100, 3100, 3107, 3113, 3119, 3132, 3140
Zero-point energy: 196.1 kcal/mol
Entropy at 298.15 K (vibrations below 60 cm^-1 counted as 60): 531.4 J/(mol K)
Rotational constants (GHz): 0.599, 0.412, 0.392

COC[P@](C)[C@@]12CCCO[C@H]1CCCS2, C11H21O2PS

Frequencies (harmonic, cm-1): 41, 60, 104, 124, 138, 150, 160, 166, 208, 215, 239, 248, 257, 297, 304, 320, 342, 354, 377, 383, 425, 449, 507, 526, 561, 578, 690, 701, 760, 808, 823, 846, 867, 873, 886, 900, 911, 924, 941, 970, 988, 1006, 1055, 1062, 1068, 1115, 1128, 1136, 1144, 1169, 1184, 1198, 1216, 1221, 1234, 1263, 1271, 1282, 1316, 1320, 1326, 1343, 1352, 1356, 1373, 1379, 1386, 1410, 1417, 1459, 1466, 1469, 1474, 1486, 1489, 1492, 1498, 1499, 1501, 1510, 1518, 2938, 2975, 2979, 2993, 3005, 3018, 3031, 3042, 3043, 3050, 3052, 3056, 3077, 3094, 3104, 3107, 3114, 3126, 3134, 3134, 3168
Zero-point energy: 196.2 kcal/mol
Entropy at 298.15 K (vibrations below 60 cm^-1 counted as 60): 528.8 J/(mol K)
Rotational constants (GHz): 0.684, 0.425, 0.354

COC[P@](C)[C@@]12CCCO[C@@H]1CCCS2, C11H21O2PS

Frequencies (harmonic, cm-1): 34, 65, 84, 96, 117, 146, 155, 178, 189, 209, 235, 247, 260, 291, 307, 326, 350, 352, 360, 386, 413, 431, 475, 533, 551, 648, 695, 702, 783, 800, 823, 845, 858, 878, 885, 905, 922, 934, 953, 968, 981, 989, 1036, 1057, 1065, 1097, 1124, 1128, 1160, 1168, 1183, 1188, 1217, 1219, 1239, 1247, 1255, 1281, 1313, 1316, 1321, 1339, 1343, 1353, 1377, 1382, 1390, 1406, 1414, 1460, 1473, 1473, 1476, 1482, 1487, 1491, 1498, 1502, 1510, 1520, 1522, 2973, 2996, 3014, 3025, 3030, 3032, 3039, 3041, 3047, 3050, 3053, 3067, 3076, 3076, 3096, 3102, 3102, 3114, 3129, 3135, 3138
Zero-point energy: 196.1 kcal/mol
Entropy at 298.15 K (vibrations below 60 cm^-1 counted as 60): 535.5 J/(mol K)
Rotational constants (GHz): 0.652, 0.380, 0.337

CC(=O)OCCc1cccc(Br)c1, C10H11BrO2

Frequencies (harmonic, cm-1): 19, 31, 47, 72, 86, 115, 170, 197, 264, 305, 315, 331, 383, 442, 454, 544, 600, 614, 665, 686, 714, 784, 800, 866, 882, 904, 924, 996, 1000, 1015, 1063, 1066, 1074, 1088, 1095, 1124, 1185, 1232, 1245, 1280, 1309, 1324, 1335, 1342, 1405, 1426, 1460, 1481, 1488, 1494, 1507, 1512, 1618, 1644, 1798, 3058, 3067, 3080, 3111, 3142, 3144, 3178, 3182, 3190, 3198, 3217
Zero-point energy: 119.2 kcal/mol
Entropy at 298.15 K (vibrations below 60 cm^-1 counted as 60): 490.0 J/(mol K)
Rotational constants (GHz): 1.637, 0.192, 0.175

CSCN(C)C(=O)CC(N)=O, C6H12N2O2S

Frequencies (harmonic, cm-1): 38, 42, 52, 79, 96, 132, 167, 183, 186, 231, 319, 345, 373, 393, 438, 512, 525, 574, 612, 678, 711, 723, 762, 827, 884, 913, 971, 981, 1000, 1040, 1102, 1144, 1154, 1181, 1244, 1285, 1310, 1341, 1364, 1371, 1447, 1454, 1472, 1485, 1488, 1497, 1528, 1532, 1628, 1700, 1769, 3035, 3048, 3067, 3097, 3116, 3139, 3152, 3156, 3156, 3176, 3573, 3720
Zero-point energy: 118.3 kcal/mol
Entropy at 298.15 K (vibrations below 60 cm^-1 counted as 60): 480.9 J/(mol K)
Rotational constants (GHz): 1.472, 0.598, 0.565